Computed geometry and vibrations (isolated molecules, Å, at the energy minimum)

**OCOCOCc1ccc(Cl)cc1, C9H11ClO3**

Vibrational wavenumbers, cm⁻¹: 25, 27, 58, 83, 125, 180, 193, 251, 265, 356, 365, 407, 417, 441, 481, 530, 542, 643, 652, 694, 740, 829, 845, 867, 946, 962, 980, 986, 1010, 1037, 1047, 1094, 1109, 1119, 1125, 1140, 1194, 1197, 1250, 1255, 1301, 1314, 1339, 1345, 1409, 1416, 1439, 1443, 1459, 1512, 1525, 1529, 1535, 1624, 1651, 3002, 3020, 3034, 3091, 3096, 3153, 3183, 3184, 3213, 3215, 3795
Zero-point energy: 120.5 kcal/mol
Entropy at 298.15 K (vibrations below 60 cm^-1 counted as 60): 468.7 J/(mol K)
Rotational constants (GHz): 1.863, 0.284, 0.258

24
OCOCOCc1ccc(Cl)cc1
H 1.66 0.01 0.50
H 1.13 0.42 3.14
C 0.78 3.02 1.23
O -0.12 0.33 1.51
O 1.43 2.02 1.98
O 0.49 2.63 -0.08
C 0.77 -0.54 0.81
C -0.42 -1.01 -2.76
H -0.18 1.94 -0.02
C 0.27 -0.53 -1.65
Cl -2.19 -2.64 -3.98
C -1.57 -2.60 -1.35
H 1.48 3.84 1.15
H 0.97 0.28 -1.76
H -1.05 -2.55 0.72
H 1.07 -1.35 1.48
C -1.33 -2.04 -2.60
C -0.87 -2.12 -0.25
H -2.28 -3.41 -1.25
H -0.12 3.33 1.76
H -0.25 1.56 3.07
C 0.05 -1.08 -0.39
H -0.25 -0.58 -3.74
C 0.54 1.07 2.50

**OCOCOCc1ccccc1, C9H12O3**

Vibrational wavenumbers, cm⁻¹: 19, 32, 61, 110, 120, 207, 229, 334, 392, 410, 439, 481, 485, 527, 621, 627, 654, 711, 757, 833, 863, 922, 939, 960, 991, 1003, 1008, 1019, 1049, 1056, 1096, 1104, 1108, 1140, 1174, 1194, 1198, 1241, 1284, 1310, 1337, 1350, 1361, 1402, 1410, 1443, 1461, 1489, 1509, 1513, 1531, 1534, 1636, 1656, 2997, 3043, 3056, 3110, 3112, 3152, 3176, 3179, 3189, 3198, 3208, 3802
Zero-point energy: 126.6 kcal/mol
Entropy at 298.15 K (vibrations below 60 cm^-1 counted as 60): 441.0 J/(mol K)
Rotational constants (GHz): 2.446, 0.455, 0.435

24
OCOCOCc1ccccc1
C 1.09 0.83 1.67
C 1.60 0.94 -0.67
H 2.77 0.74 3.00
O -1.51 -0.20 0.58
H 1.27 0.99 -1.70
H -2.97 -2.02 -2.55
H -0.02 -1.53 0.06
H -3.26 -2.30 -0.81
C -1.10 -1.42 0.01
C 0.65 0.90 0.35
C -2.83 -1.62 -1.55
H -1.60 -2.19 0.61
H 3.68 0.96 -1.18
C 3.38 0.85 0.94
O -1.44 -1.54 -1.34
H -1.29 1.79 0.50
O -3.47 -0.38 -1.52
C 2.44 0.80 1.97
C 2.96 0.92 -0.38
H -3.36 -0.03 -0.63
H -0.98 0.98 -1.04
H 4.44 0.83 1.17
C -0.82 0.93 0.04
H 0.35 0.78 2.47